Binding of pairs of molecules (computed, isolated molecules, best geometry found, against the relaxed molecules far apart, ±0.4 kJ/mol)

pair: energy gained on contact (kJ/mol) | closest contact
CO (methanol) with NN (hydrazine): 32.8 | H···N 1.95 Å
c1ccoc1 (furan) with C1CO1 (ethylene oxide): 15.8 | H···O 2.36 Å
COCCCF with CC=O (acetaldehyde): 19.5 | F···H 2.50 Å
BCC(C)=O with F (hydrogen fluoride): 45.1 | O···H 1.66 Å
Cl (hydrogen chloride) with Cc1ccccc1 (toluene): 18.1 | H···C 2.52 Å
[SH-] (hydrosulfide) with OC=O: 113.2 | S···H 1.99 Å
C/C=N/C with COC (dimethyl ether): 15.0 | H···H 2.56 Å
C/C=N/C with CN (methylamine): 17.7 | N···H 2.25 Å
OC/C=C/F with CCO (ethanol): 29.9 | H···O 1.90 Å
CC#N (acetonitrile) with CSSC (dimethyl disulfide): 18.8 | N···H 2.52 Å
C[C@@H](Cl)C(F)F with C#N (hydrogen cyanide): 14.4 | H···N 2.68 Å
CSC(C)=O with CBr (bromomethane): 18.3 | O···H 2.32 Å